## Reaction energies, computed (gas phase, 298.15 K, machine-learned potential, ±1 kcal/mol)

{"reaction": "N#CCC(C=O)Cc1ccc(C(F)(F)F)cc1 + OO (hydrogen peroxide) -> N#CCC(Cc1ccc(C(F)(F)F)cc1)C(=O)O + O (water)", "type": "oxidation of the C(=O)-H group with hydrogen peroxide", "heat_of_reaction_kcal_per_mol": -88.5}
{"reaction": "N#CCC(C=O)Cc1ccc(C(F)(F)F)cc1 + C#N (hydrogen cyanide) -> N#CCC(Cc1ccc(C(F)(F)F)cc1)C(O)C#N", "type": "addition of hydrogen cyanide to the carbonyl group", "heat_of_reaction_kcal_per_mol": -14.3}
{"reaction": "N#CCC(C=O)Cc1ccc(C(F)(F)F)cc1 + O (water) -> NC(=O)CC(C=O)Cc1ccc(C(F)(F)F)cc1", "type": "addition of water to the C≡N bond", "heat_of_reaction_kcal_per_mol": -19.3}
{"reaction": "N#CCC(C=O)Cc1ccc(C(F)(F)F)cc1 + CO (methanol) -> COC(O)C(CC#N)Cc1ccc(C(F)(F)F)cc1", "type": "addition of methanol to the carbonyl group", "heat_of_reaction_kcal_per_mol": -13.4}